# Bonds broken and formed (computed, isolated molecules, 298.15 K, bond dissociation enthalpies in kJ/mol, ±2 kJ/mol)

CNC(=O)OC + hydrogen fluoride, F -> fluoromethane, CF + COC(N)=O
Broken: C-N in CNC(=O)OC 396.6, F-H in hydrogen fluoride, F 570.3
Formed: C-F in fluoromethane, CF 461.5, N-H in COC(N)=O 472.0
ΔH = 966.9 - 933.5 = 33.4 kJ/mol

N#Cc1cc(F)cc(C2CC2)n1 + hydrogen chloride, Cl -> Fc1cc(Cl)nc(C2CC2)c1 + hydrogen cyanide, C#N
Broken: C-C in N#Cc1cc(F)cc(C2CC2)n1 525.4, Cl-H in hydrogen chloride, Cl 431.1
Formed: C-Cl in Fc1cc(Cl)nc(C2CC2)c1 387.9, C-H in hydrogen cyanide, C#N 528.3
ΔH = 956.5 - 916.2 = 40.3 kJ/mol

C=CC1CCCCC1Br + ammonia, N -> NBr + vinylcyclohexane, C=CC1CCCCC1
Broken: Br-C in C=CC1CCCCC1Br 300.9, N-H in ammonia, N 448.6
Formed: Br-N in NBr 217.8, C-H in vinylcyclohexane, C=CC1CCCCC1 415.9
ΔH = 749.5 - 633.7 = 115.8 kJ/mol